# Calculated heats of reaction (isolated molecules, 298.15 K, from a machine-learned potential, ±0.5 kcal/mol)

| reaction | type | heat of reaction (kcal/mol) | Gibbs energy of reaction (kcal/mol) | log10 K |
| --- | --- | --- | --- | --- |
| CSCC=C=O + C ⇌ C=C=O + CCSC | exchange of groups with methane | 1.7 | 0.5 | -0.4 |
| C[Si](C)(C)CC=C=O + ClCl ⇌ C[Si](C)(CCl)CC=C=O + Cl | chlorination of a saturated carbon | -25.4 | -24.8 | 18.2 |
| N#CCC(F)=C=O + O ⇌ NC(=O)CC(F)=C=O | addition of water to the C≡N bond | -19.5 | -8.4 | 6.2 |